Heats of reaction, computed (isolated molecules, 298.15 K, ±3 kJ/mol)

{"reaction": "CC(=O)COC(=O)C(N)C(C)C + C (methane) = CC(=O)COC=O + CC(C)C(C)N", "heat_of_reaction_kj_per_mol": 46.2}
{"reaction": "CC(=O)COC(=O)C(N)C(N)=O + ClCl (chlorine) = CC(=O)C(Cl)OC(=O)C(N)C(N)=O + Cl (hydrogen chloride)", "heat_of_reaction_kj_per_mol": -107.1}
{"reaction": "CC(=O)COC(=O)C(N)C=O + ClCl (chlorine) = NC(C=O)C(=O)OCC(=O)CCl + Cl (hydrogen chloride)", "heat_of_reaction_kj_per_mol": -105.4}
{"reaction": "CC(=O)COC(=O)C(N)CN + C (methane) = CC (ethane) + NCC(N)C(=O)OCC=O", "heat_of_reaction_kj_per_mol": 44.4}
{"reaction": "CC(=O)COC(=O)C(N)CO + C (methane) = CC=O (acetaldehyde) + CCOC(=O)C(N)CO", "heat_of_reaction_kj_per_mol": 31.8}
{"reaction": "CC(=O)COC(=O)C(N)F + O (water) = CC(=O)CO + NC(F)C(=O)O", "heat_of_reaction_kj_per_mol": 3.7}